**Computed reaction enthalpies from bond strengths (isolated molecules, 298.15 K, bond dissociation enthalpies in kJ/mol, from a machine-learned potential, ±1.8 kJ/mol)**

C=C=CS + N -> C=C=CN + S
Broken: C-S in C=C=CS 267.5, N-H in N 448.6
Formed: C-N in C=C=CN 322.4, S-H in S 380.5
ΔH = 716.1 - 702.9 = 13.2 kJ/mol

OCCO[SiH3] + C -> CO + CCO[SiH3]
Broken: O-C in OCCO[SiH3] 403.1, C-H in C 438.0
Formed: O-C in CO 384.1, C-H in CCO[SiH3] 429.6
ΔH = 841.1 - 813.7 = 27.4 kJ/mol

CSCC(=O)CC(C)=O + S -> CC(=O)S + CSCC(C)=O
Broken: C-C in CSCC(=O)CC(C)=O 322.2, S-H in S 380.5
Formed: C-S in CC(=O)S 310.1, C-H in CSCC(C)=O 401.9
ΔH = 702.7 - 712.0 = -9.3 kJ/mol